## Calculated geometry and vibrations of CNc1ccc(NC)c(C(=N/O)/N=C/c2ncncc2C=O)c1, C15H16N6O2 (gas phase, Å, at the energy minimum)

39
C15H16N6O2
H -2.2521 -1.5012 -2.4819
H 2.8634 -1.4197 3.3590
C -1.9801 0.4558 -0.4606
H 1.0627 -2.8249 2.1229
H 1.0895 -2.7554 3.8971
C -2.8613 -2.1446 -1.8367
N 0.2715 1.1554 -2.3691
H -5.7047 0.1614 1.9049
C 1.1503 -0.2629 0.8651
H 0.2712 -0.8841 0.9342
C -5.0908 -0.3172 1.1540
H 4.2985 1.9060 0.5255
C 2.1158 -0.3187 1.8578
C 3.2484 0.4898 1.7073
N 1.9736 -1.1099 3.0052
H -1.9823 1.5279 -0.2628
C 0.9803 -2.1632 2.9925
H -0.0208 -1.7331 2.9978
C 2.4346 1.3756 -0.4113
N -3.9948 0.3367 0.7816
C -4.7605 -2.0609 -0.2392
O -2.9814 -3.3303 -2.0476
H 4.0168 0.4760 2.4704
H -0.6835 1.4445 -3.9397
N -5.5152 -1.4999 0.7021
H 4.7018 2.2121 -1.7819
O -0.9142 1.0068 -3.1174
C 0.1797 0.5677 -1.2242
C 3.4058 1.3042 0.6043
C 3.8522 2.8992 -1.7190
C -3.2295 -0.2596 -0.1405
H -5.0901 -3.0070 -0.6486
H 1.9792 2.0753 -2.2510
C 1.2802 0.5738 -0.2584
H 3.7730 3.4347 -2.6609
N -0.9700 -0.1791 -0.8983
C -3.5873 -1.4793 -0.7183
N 2.6064 2.2183 -1.4783
H 4.0639 3.6295 -0.9361

Harmonic vibrations (cm^-1): 10, 18, 30, 54, 63, 77, 85, 113, 128, 142, 155, 169, 185, 201, 229, 235, 247, 279, 292, 317, 324, 346, 367, 378, 399, 414, 419, 433, 461, 465, 494, 512, 546, 576, 583, 634, 648, 667, 680, 710, 756, 782, 795, 814, 823, 843, 879, 912, 934, 948, 953, 986, 1000, 1006, 1030, 1062, 1084, 1110, 1138, 1148, 1154, 1158, 1180, 1192, 1202, 1204, 1265, 1280, 1286, 1304, 1308, 1344, 1363, 1380, 1406, 1421, 1427, 1442, 1468, 1472, 1483, 1494, 1497, 1503, 1516, 1532, 1535, 1579, 1600, 1612, 1624, 1652, 1683, 1702, 1744, 2991, 3000, 3034, 3060, 3077, 3096, 3135, 3136, 3170, 3191, 3198, 3213, 3222, 3593, 3597, 3842
Zero-point energy: 191.1 kcal/mol
Entropy at 298.15 K (vibrations below 60 cm^-1 counted as 60): 643.9 J/(mol K)
Rotational constants (GHz): 0.381, 0.153, 0.126